Geometry and vibrations (computed, gas phase, Å, at the energy minimum)

C[C@]12CCS[C@@H]1O[C@H]2N, C6H11NOS

Frequencies (harmonic, cm-1): 134, 165, 216, 238, 270, 292, 333, 383, 396, 474, 504, 594, 643, 708, 746, 767, 796, 813, 887, 918, 940, 967, 1000, 1050, 1083, 1113, 1129, 1190, 1221, 1243, 1250, 1268, 1309, 1324, 1345, 1390, 1413, 1445, 1485, 1496, 1508, 1512, 1670, 2986, 3039, 3064, 3086, 3114, 3115, 3117, 3142, 3144, 3530, 3618
Zero-point energy: 106.6 kcal/mol
Entropy at 298.15 K (vibrations below 60 cm^-1 counted as 60): 376.7 J/(mol K)
Rotational constants (GHz): 2.334, 1.197, 1.084

20
C[C@]12CCS[C@@H]1O[C@H]2N C6H11NOS
H 1.581 -1.019 -0.668
H 1.873 2.841 0.391
C 0.499 -1.048 -0.786
C -1.617 0.271 -0.686
O -0.219 1.399 1.512
C -0.167 0.188 -0.222
H -0.894 -2.729 -0.413
H 0.660 -2.904 0.401
H -0.313 2.428 -0.332
H -2.092 -0.706 -0.722
C 0.006 0.006 1.260
H 2.251 1.246 0.418
C 0.283 1.635 0.112
H 1.051 -0.211 1.510
H -1.631 0.698 -1.690
N 1.657 1.941 -0.011
H 0.271 -1.241 -1.833
H -2.203 0.907 -0.025
C -0.108 -2.193 0.111
S -0.888 -1.509 1.673

c1cncc(/N=N/c2ccc3ccc4ccccc4c3n2)c1, C18H12N4

Frequencies (harmonic, cm-1): 15, 38, 54, 74, 100, 112, 166, 198, 208, 245, 270, 306, 342, 404, 416, 426, 438, 455, 498, 505, 533, 538, 564, 582, 619, 634, 662, 668, 716, 724, 740, 744, 769, 809, 816, 825, 834, 870, 894, 895, 901, 940, 950, 976, 986, 988, 1001, 1009, 1013, 1040, 1042, 1055, 1072, 1107, 1122, 1148, 1164, 1170, 1212, 1218, 1226, 1246, 1252, 1266, 1279, 1320, 1350, 1353, 1372, 1433, 1443, 1455, 1464, 1480, 1501, 1525, 1540, 1552, 1615, 1621, 1634, 1636, 1652, 1669, 3174, 3177, 3178, 3181, 3182, 3189, 3192, 3203, 3204, 3218, 3222, 3235
Zero-point energy: 163.1 kcal/mol
Entropy at 298.15 K (vibrations below 60 cm^-1 counted as 60): 536.3 J/(mol K)
Rotational constants (GHz): 0.784, 0.119, 0.103

34
c1cncc(/N=N/c2ccc3ccc4ccccc4c3n2)c1 C18H12N4
N 4.905 -2.636 -3.399
C 3.765 -1.961 -3.242
C 3.185 -1.709 -2.003
H -3.636 1.409 5.187
N 1.975 -0.969 -2.027
H 0.221 0.354 -3.041
N 1.476 -0.785 -0.893
H 6.424 -3.623 -2.433
H 3.277 -1.595 -4.136
H -0.500 -0.167 2.714
H 5.531 -3.261 -0.149
C -1.412 0.824 0.384
C 5.499 -3.079 -2.290
C -3.798 2.307 0.672
C 3.813 -2.177 -0.849
H -4.688 2.432 3.204
C -1.997 0.554 4.075
H -3.705 2.614 -1.428
N -0.268 0.115 0.277
H -4.710 2.875 0.801
C -3.773 1.863 3.107
C -3.194 1.716 1.830
C -1.413 0.397 2.837
C -3.244 2.165 -0.559
C -3.185 1.291 4.212
H -1.539 0.108 4.946
C -0.277 0.515 -2.099
C -1.435 1.241 -1.992
H -1.892 1.684 -2.867
C -2.039 1.416 -0.732
C 4.996 -2.876 -1.005
C -2.002 0.973 1.697
H 3.374 -1.988 0.119
C 0.266 -0.027 -0.917

C#CCOC(=O)/C=C\CN, C7H9NO2

Frequencies (harmonic, cm-1): 26, 64, 88, 116, 144, 184, 246, 299, 314, 336, 357, 424, 495, 551, 646, 686, 718, 766, 836, 864, 912, 938, 991, 1009, 1016, 1020, 1055, 1110, 1182, 1236, 1268, 1270, 1373, 1396, 1399, 1449, 1498, 1501, 1654, 1685, 1766, 2191, 3069, 3072, 3116, 3120, 3153, 3206, 3464, 3499, 3589
Zero-point energy: 94.9 kcal/mol
Entropy at 298.15 K (vibrations below 60 cm^-1 counted as 60): 430.6 J/(mol K)
Rotational constants (GHz): 4.701, 0.538, 0.498

19
C#CCOC(=O)/C=C\CN C7H9NO2
O 0.687 -0.629 0.670
C -0.388 1.290 -0.291
C -1.210 -2.947 -2.029
C 0.256 2.268 0.359
N 1.025 1.649 2.659
H -0.674 -2.637 -0.015
H -0.097 3.278 0.184
O -0.691 -0.867 -1.088
H 0.655 0.710 2.580
C -0.049 -0.137 -0.155
C 1.405 2.110 1.325
H 1.911 3.069 1.426
H -2.421 -4.049 -3.595
C -0.419 -2.274 -1.009
H 0.645 -2.447 -1.164
H -1.201 1.518 -0.964
H 0.293 2.233 3.040
H 2.125 1.398 0.927
C -1.852 -3.536 -2.860

S[C@H]1CC[C@@H]1c1ccccc1, C10H12S

Frequencies (harmonic, cm-1): 33, 71, 117, 189, 206, 236, 334, 339, 374, 411, 490, 541, 621, 627, 708, 717, 766, 789, 856, 872, 915, 922, 933, 949, 986, 993, 1005, 1017, 1028, 1052, 1079, 1096, 1128, 1173, 1200, 1214, 1227, 1242, 1245, 1256, 1263, 1312, 1325, 1352, 1398, 1488, 1489, 1508, 1535, 1632, 1654, 2692, 3049, 3067, 3073, 3077, 3128, 3140, 3168, 3173, 3187, 3196, 3208
Zero-point energy: 120.2 kcal/mol
Entropy at 298.15 K (vibrations below 60 cm^-1 counted as 60): 416.1 J/(mol K)
Rotational constants (GHz): 1.782, 0.569, 0.506

23
S[C@H]1CC[C@@H]1c1ccccc1 C10H12S
C 1.713 2.264 -0.026
H 0.672 -3.610 0.404
H -1.036 -3.395 -0.031
H 0.674 -1.378 1.504
C 1.285 0.942 -0.035
C -0.547 2.995 -0.394
C -0.063 0.626 -0.225
H -2.508 -2.065 1.655
H 2.010 0.150 0.106
C 0.797 3.296 -0.207
H 2.759 2.489 0.122
C -0.275 -1.663 1.047
H -1.595 -0.835 -0.447
H 1.129 4.324 -0.200
C -0.970 1.670 -0.401
H -0.173 -2.119 -2.007
C 0.213 -1.890 -1.017
C -0.087 -2.884 0.127
H -2.018 1.440 -0.544
H 1.277 -1.672 -1.086
H -1.266 3.790 -0.532
S -1.461 -1.682 2.396
C -0.529 -0.794 -0.210

C=C(C)[C@H]1C=CCCC1, C9H14

Frequencies (harmonic, cm-1): 70, 94, 172, 188, 245, 306, 344, 407, 444, 485, 521, 585, 698, 732, 736, 816, 855, 901, 915, 923, 936, 980, 995, 1013, 1039, 1063, 1072, 1088, 1116, 1160, 1184, 1251, 1262, 1286, 1329, 1357, 1372, 1386, 1390, 1413, 1431, 1446, 1481, 1488, 1495, 1500, 1502, 1697, 1703, 3002, 3013, 3028, 3032, 3039, 3063, 3082, 3089, 3090, 3126, 3144, 3147, 3169, 3233
Zero-point energy: 130.3 kcal/mol
Entropy at 298.15 K (vibrations below 60 cm^-1 counted as 60): 385.7 J/(mol K)
Rotational constants (GHz): 2.896, 1.215, 1.087

23
C=C(C)[C@H]1C=CCCC1 C9H14
H 0.236 -1.027 3.415
H 1.178 -2.090 2.361
C 0.753 -1.089 2.459
H 1.590 -0.390 2.475
H -1.906 -0.618 2.499
H -0.877 -2.022 -1.250
C -1.481 -0.596 1.505
H 1.736 0.882 0.636
H -1.520 -0.394 -2.879
C -0.853 -0.101 -2.076
C 0.477 -0.746 -0.052
H 0.726 2.645 -0.747
H 1.233 -1.540 -0.066
C 0.225 1.679 -0.693
H -1.242 1.987 -2.253
H -2.148 -0.406 0.676
C -0.175 -0.801 1.315
C -0.397 1.329 -2.039
C -0.481 -1.016 -1.179
H 1.954 0.461 -1.055
H -0.561 1.763 0.061
C 1.204 0.592 -0.271
H 0.328 1.498 -2.841